Computed geometry of OCC[C@@H]1CS[C@H]2CCNC[C@@H]2C1, C10H19NOS (gas phase, Å, at the energy minimum):

Rotational constants (GHz): 1.487, 0.370, 0.318

32
OCC[C@@H]1CS[C@H]2CCNC[C@@H]2C1
N -2.482 -2.039 -1.747
H -1.950 -4.050 -1.755
H -1.544 -0.662 0.480
H 0.269 -3.751 -0.613
C 0.527 1.182 0.769
H -1.173 1.614 -0.471
C -0.510 -2.989 -0.539
O 1.061 2.893 3.054
S 1.191 -1.516 0.982
C -0.962 -0.521 -0.439
C 1.012 2.630 0.693
C -0.364 0.880 -0.434
H 0.141 3.285 0.609
C 0.115 -1.602 -0.469
H 2.770 2.518 1.939
C -1.459 -3.078 -1.732
C -1.895 -0.710 -1.637
H -3.115 -2.187 -0.969
H 2.311 0.396 1.719
H 2.337 0.324 -0.044
H 2.096 4.140 1.756
H -0.885 -2.986 -2.658
H -2.701 0.025 -1.597
H 1.567 3.202 3.806
H -0.061 1.062 1.682
C 1.837 3.085 1.878
H 1.607 2.770 -0.215
H 0.222 1.016 -1.352
H -1.334 -0.518 -2.558
H 0.738 -1.448 -1.358
C 1.699 0.210 0.837
H -1.065 -3.176 0.385